Conformers, computed (gas phase, atoms numbered as in the SMILES, hydrogens last, ±0.4 kJ/mol)

O=[N+]([O-])CO[SiH2]B(O)O:

conformer: shape | ΔE (kJ/mol)
1: O1-N2-C4-O5 172°; N2-C4-O5-Si6 83°; C4-O5-Si6-B7 -118°; O5-Si6-B7-O8 31°; Si6-B7-O8-H14 3°; hydrogen bond O8-H···O3 1.99 Å | 0.0
2: O1-N2-C4-O5 170°; N2-C4-O5-Si6 55°; C4-O5-Si6-B7 17°; O5-Si6-B7-O8 -169°; Si6-B7-O8-H14 179° | 18.6
3: O1-N2-C4-O5 12°; N2-C4-O5-Si6 -83°; C4-O5-Si6-B7 72°; O5-Si6-B7-O8 -97°; Si6-B7-O8-H14 176° | 27.1

O=[N+]([O-])CO[SiH2]C(F)F:

1: O1-N2-C4-O5 163°; N2-C4-O5-Si6 54°; C4-O5-Si6-C7 140°; O5-Si6-C7-F8 -65° | 0.0
2: O1-N2-C4-O5 -11°; N2-C4-O5-Si6 84°; C4-O5-Si6-C7 -37°; O5-Si6-C7-F8 169° | 2.8
3: O1-N2-C4-O5 -16°; N2-C4-O5-Si6 62°; C4-O5-Si6-C7 34°; O5-Si6-C7-F8 55° | 4.5